**Electron affinities of radicals (calculated, gas phase, 298.15 K, from a machine-learned potential, ±3 kJ/mol)**

radical: anion | electron affinity (kJ/mol)
COc1ccc(CC(=N)OCC[NH])cc1: COc1ccc(CC(=N)OCC[NH-])cc1 | 121.7